Tautomeric equilibria, calculated (isolated molecules, 298.15 K, ±1.7 kJ/mol)

tautomer A: tautomer B; ΔH (A to B) (kJ/mol); ΔG (A to B) (kJ/mol)
- C=CC(N=CC)C(=C)C: C=CNC(C=C)C(=C)C; 23; 28